Bonds broken and formed (computed, isolated molecules, 298.15 K, bond dissociation enthalpies in kcal/mol, ±0.5 kcal/mol):

CC(C=O)=CCCl + N (ammonia) → NC=O (formamide) + CC=CCCl; broken C-C in CC(C=O)=CCCl 94.8, N-H in N (ammonia) 107.2; formed C-N in NC=O (formamide) 99.4, C-H in CC=CCCl 108.5; ΔH 202.0 - 207.9 = -5.9 kcal/mol

O=CC(CCO)CC1CC1 + C (methane) → CCCO (1-propanol) + O=CCCC1CC1; broken C-C in O=CC(CCO)CC1CC1 80.0, C-H in C (methane) 104.7; formed C-C in CCCO (1-propanol) 89.7, C-H in O=CCCC1CC1 90.6; ΔH 184.7 - 180.3 = 4.4 kcal/mol